Reaction energies, computed (isolated molecules, 298.15 K, machine-learned potential, ±2 kJ/mol)

| reaction | type | reaction enthalpy (kJ/mol) | ΔG (kJ/mol) |
| --- | --- | --- | --- |
| CC(C#N)[N+](=O)[O-] + chlorine (ClCl) -> N#CC(CCl)[N+](=O)[O-] + hydrogen chloride (Cl) | chlorination of a saturated carbon | -100.3 | -98.3 |
| CC(C#N)[N+](=O)[O-] + methane (C) -> acetonitrile (CC#N) + CC[N+](=O)[O-] | exchange of groups with methane | -23.9 | -29.8 |